# Geometry, calculated (gas phase, Å, at the energy minimum)

19
C8H9NO
N -3.594 -2.035 0.037
C -0.398 1.240 0.242
H -0.565 2.116 0.854
H -2.935 0.508 -1.674
H 3.529 -1.175 1.412
C 3.075 -0.381 0.835
C -1.205 0.405 -0.423
C -3.208 -0.985 -0.255
H 1.539 1.074 -0.802
C 0.866 0.504 -0.161
O 2.591 0.723 1.605
H -0.085 -1.496 -0.564
H 3.583 -0.106 -0.082
C -2.684 0.332 -0.626
C -0.083 -0.471 -0.936
C 1.642 -0.123 0.953
H 0.058 -0.481 -2.017
H 1.064 -0.742 1.634
H -3.188 1.093 -0.032
SMILES: N#CCC1=C[C@@H]([C@H]2CO2)C1